Conformers (computed, isolated molecules, atoms numbered as in the SMILES, hydrogens last, ±0.004 eV)

**N#Cn1ncnc1/C=C/NN**

conformer,shape,energy above the lowest (eV)
1,N6-C7-C8-C9 0°; C8-C9-N10-N11 9°; C9-N10-N11-H16 47°,0.000
2,N6-C7-C8-C9 0°; C8-C9-N10-N11 11°; C9-N10-N11-H16 -140°,0.070
3,N6-C7-C8-C9 -177°; C8-C9-N10-N11 10°; C9-N10-N11-H16 45°,0.083
4,N6-C7-C8-C9 0°; C8-C9-N10-N11 -163°; C9-N10-N11-H16 43°,0.133
5,N6-C7-C8-C9 -175°; C8-C9-N10-N11 12°; C9-N10-N11-H16 -141°,0.148

**N#Cn1ncnc1/C=C\NN**

conformer,shape,energy above the lowest (eV)
1,N6-C7-C8-C9 -1°; C8-C9-N10-N11 -177°; C9-N10-N11-H16 -124°; hydrogen bond N10-H···N6 2.03 Å,0.000
2,N6-C7-C8-C9 0°; C8-C9-N10-N11 -177°; C9-N10-N11-H16 57°; hydrogen bond N10-H···N6 2.06 Å,0.067
3,N6-C7-C8-C9 -13°; C8-C9-N10-N11 -20°; C9-N10-N11-H16 -53°; hydrogen bond N11-H···N6 2.02 Å,0.216

**C=C[C@@H]1CC[C@@H](O)[C@@H](C(C)=O)C1**

conformer,shape,energy above the lowest (eV)
1,C1-C2-C3-C4 -9°; C5-C6-O7-H22 176°; C6-C8-C9-C10 -154°; C2 on C3 axial; O7 on C6 axial; C9 on C8 equatorial; hydrogen bond O7-H···O11 1.99 Å,0.000
2,C1-C2-C3-C4 3°; C5-C6-O7-H22 66°; C6-C8-C9-C10 174°; C2 on C3 equatorial; O7 on C6 equatorial; C9 on C8 axial; hydrogen bond O7-H···O11 2.03 Å,0.025
3,C1-C2-C3-C4 -120°; C5-C6-O7-H22 -55°; C6-C8-C9-C10 -76°; C2 on C3 equatorial; O7 on C6 equatorial; C9 on C8 axial,0.136
4,C1-C2-C3-C4 -12°; C5-C6-O7-H22 -63°; C6-C8-C9-C10 101°; C2 on C3 axial; O7 on C6 axial; C9 on C8 equatorial,0.145
5,C1-C2-C3-C4 4°; C5-C6-O7-H22 -55°; C6-C8-C9-C10 -75°; C2 on C3 equatorial; O7 on C6 equatorial; C9 on C8 axial,0.149

**C=C[C@@H]1CC[C@@H](O)[C@H](C(C)=O)C1**

conformer,shape,energy above the lowest (eV)
1,C1-C2-C3-C4 -120°; C5-C6-O7-H22 -173°; C6-C8-C9-C10 -180°; C2 on C3 equatorial; O7 on C6 equatorial; C9 on C8 equatorial; hydrogen bond O7-H···O11 2.10 Å,0.000
2,C1-C2-C3-C4 123°; C5-C6-O7-H22 -173°; C6-C8-C9-C10 -180°; C2 on C3 equatorial; O7 on C6 equatorial; C9 on C8 equatorial; hydrogen bond O7-H···O11 2.09 Å,0.017
3,C1-C2-C3-C4 122°; C5-C6-O7-H22 -169°; C6-C8-C9-C10 165°; C2 on C3 equatorial; O7 on C6 equatorial; C9 on C8 equatorial; hydrogen bond O7-H···O11 2.22 Å,0.030
4,C1-C2-C3-C4 -118°; C5-C6-O7-H22 -61°; C6-C8-C9-C10 105°; C2 on C3 equatorial; O7 on C6 equatorial; C9 on C8 equatorial,0.072
5,C1-C2-C3-C4 122°; C5-C6-O7-H22 -63°; C6-C8-C9-C10 107°; C2 on C3 equatorial; O7 on C6 equatorial; C9 on C8 equatorial,0.087

**C=C[C@@H]1CC[C@H](O)[C@@H](C(C)=O)C1**

conformer,shape,energy above the lowest (eV)
1,C1-C2-C3-C4 -122°; C5-C6-O7-H22 173°; C6-C8-C9-C10 180°; C2 on C3 axial; O7 on C6 equatorial; C9 on C8 equatorial; hydrogen bond O7-H···O11 2.10 Å,0.000
2,C1-C2-C3-C4 137°; C5-C6-O7-H22 172°; C6-C8-C9-C10 -179°; C2 on C3 axial; O7 on C6 equatorial; C9 on C8 equatorial; hydrogen bond O7-H···O11 2.11 Å,0.002
3,C1-C2-C3-C4 -10°; C5-C6-O7-H22 174°; C6-C8-C9-C10 -179°; C2 on C3 axial; O7 on C6 equatorial; C9 on C8 equatorial; hydrogen bond O7-H···O11 2.09 Å,0.006
4,C1-C2-C3-C4 136°; C5-C6-O7-H22 62°; C6-C8-C9-C10 -107°; C2 on C3 axial; O7 on C6 equatorial; C9 on C8 equatorial,0.071
5,C1-C2-C3-C4 -119°; C5-C6-O7-H22 63°; C6-C8-C9-C10 -108°; C2 on C3 axial; O7 on C6 equatorial; C9 on C8 equatorial,0.074

**C=C[C@@H]1CC[C@H](O)[C@H](C(C)=O)C1**

conformer,shape,energy above the lowest (eV)
1,C1-C2-C3-C4 -118°; C5-C6-O7-H22 180°; C6-C8-C9-C10 162°; C2 on C3 equatorial; O7 on C6 axial; C9 on C8 equatorial; hydrogen bond O7-H···O11 2.00 Å,0.000
2,C1-C2-C3-C4 122°; C5-C6-O7-H22 177°; C6-C8-C9-C10 170°; C2 on C3 equatorial; O7 on C6 axial; C9 on C8 equatorial; hydrogen bond O7-H···O11 2.03 Å,0.025
3,C1-C2-C3-C4 -119°; C5-C6-O7-H22 65°; C6-C8-C9-C10 -101°; C2 on C3 equatorial; O7 on C6 axial; C9 on C8 equatorial,0.131
4,C1-C2-C3-C4 -118°; C5-C6-O7-H22 -67°; C6-C8-C9-C10 52°; C2 on C3 equatorial; O7 on C6 axial; C9 on C8 equatorial,0.132
5,C1-C2-C3-C4 122°; C5-C6-O7-H22 -66°; C6-C8-C9-C10 51°; C2 on C3 equatorial; O7 on C6 axial; C9 on C8 equatorial,0.135